# Heats of reaction (calculated, gas phase, 298.15 K, from a machine-learned potential, ±0.5 kcal/mol)

reaction: heat of reaction (kcal/mol); Gibbs energy of reaction (kcal/mol)
- N#CCC(F)Cl + water, O → NC(=O)CC(F)Cl: -20.1; -8.9
- N#CCC(F)Cl + methane, C → hydrogen cyanide, C#N + CCC(F)Cl: 5.1; 4.8
- N#CCC(F)Cl → N#CC=CF + hydrogen chloride, Cl: 14.1; 3.6
- N#CCC(F)Cl + water, O → N#CCC(O)F + hydrogen chloride, Cl: -4.7; -4.1